Calculated tautomeric equilibria (isolated molecules, 298.15 K, ±0.5 kcal/mol):

| tautomer A | tautomer B | ΔH (A to B) (kcal/mol) | ΔG (A to B) (kcal/mol) | B at equilibrium (%) |
| --- | --- | --- | --- | --- |
| NC(=O)c1ccc(C(F)(F)F)cn1 | N=C(O)c1ccc(C(F)(F)F)cn1 | 13.6 | 13.8 | <1 |
| NC(=O)c1ccc(C(N)=O)nc1 | N=C(O)c1ccc(C(N)=O)cn1 | 11.6 | 12.2 | <1 |
| NC(=O)c1ccc(C(N)=O)nc1 | N=C(O)c1ccc(C(N)=O)nc1 | 11.4 | 11.8 | <1 |
| NC(=O)c1ccc(C(N)=O)nc1 | N=C(O)c1ccc(C(=N)O)nc1 | 23.1 | 24.0 | <1 |
| NC(=O)c1ccc(C2CC2)nc1 | N=C(O)c1ccc(C2CC2)nc1 | 11.6 | 11.9 | <1 |
| NC(=O)c1ccc(C=O)nc1 | N=C(O)c1ccc(C=O)nc1 | 11.5 | 11.8 | <1 |
| NC(=O)c1ccc(CO)nc1 | N=C(O)c1ccc(CO)nc1 | 11.7 | 12.0 | <1 |
| NC(=O)c1ccc(Cc2ccccc2)cn1 | NC(=O)C1C=CC(=Cc2ccccc2)C=N1 | 26.5 | 26.5 | <1 |
| NC(=O)c1ccc(Cc2ccccc2)cn1 | N=C(O)c1ccc(Cc2ccccc2)cn1 | 12.0 | 12.6 | <1 |
| NC(=O)c1ccc(Cc2ccccc2)cn1 | NC(O)=c1ccc(=Cc2ccccc2)cn1 | 31.9 | 32.4 | <1 |
| NC(=O)c1ccc(Cc2ccccc2)cn1 | N=C(O)C1C=CC(=Cc2ccccc2)C=N1 | 39.5 | 40.0 | <1 |
| NC(=O)c1ccc(Cl)nc1 | N=C(O)c1ccc(Cl)nc1 | 11.8 | 12.1 | <1 |
| NC(=O)c1ccc(N)cn1 | N=C1C=CC(C(=N)O)N=C1 | 43.3 | 43.5 | <1 |
| NC(=O)c1ccc(N)cn1 | N=C1C=CC(C(N)=O)N=C1 | 29.4 | 29.4 | <1 |
| NC(=O)c1ccc(N)cn1 | N=C(O)c1ccc(N)cn1 | 11.7 | 12.4 | <1 |
| NC(=O)c1ccc(N)cn1 | N=C1C=CC(=C(N)O)N=C1 | 32.1 | 32.6 | <1 |